## Geometry and vibrations, computed (isolated molecules, Å, at the energy minimum)

### NC/N=C/CC(N)=O, C4H9N3O

17
NC/N=C/CC(N)=O
N -0.5050 -1.5032 2.5111
C -0.6257 -1.7365 1.0944
N -0.0487 -0.6675 0.2789
C -0.8204 -0.0914 -0.5469
C -0.4315 1.0236 -1.4701
C 0.9113 1.7327 -1.3498
N 1.8814 1.0990 -0.6593
O 1.0702 2.8003 -1.9134
H 0.4676 -1.4100 2.7705
H -0.9652 -0.6400 2.7662
H -1.6834 -1.8792 0.8511
H -0.0913 -2.6532 0.8504
H -1.8673 -0.4072 -0.6375
H -1.1929 1.8025 -1.4209
H -0.4854 0.6421 -2.4940
H 2.7510 1.5863 -0.5409
H 1.6352 0.3018 -0.0899

Frequencies (harmonic, cm-1): 30, 53, 110, 160, 225, 297, 342, 387, 446, 470, 543, 559, 704, 748, 829, 851, 879, 931, 1014, 1025, 1068, 1149, 1160, 1236, 1245, 1358, 1375, 1394, 1397, 1425, 1443, 1506, 1623, 1674, 1722, 1760, 3001, 3012, 3043, 3094, 3098, 3495, 3513, 3599, 3693
Zero-point energy: 89.6 kcal/mol
Entropy at 298.15 K (vibrations below 60 cm^-1 counted as 60): 391.6 J/(mol K)
Rotational constants (GHz): 5.157, 0.929, 0.836

### NC/N=C\CC(N)=O, C4H9N3O

17
NC/N=C\CC(N)=O
N -0.4914 0.4916 1.7894
C 0.3095 -0.7339 1.6985
N 1.4645 -0.4667 0.8567
C 1.3256 -0.5064 -0.4078
C 0.0929 -0.7951 -1.2222
C -0.3647 0.4839 -1.9200
N -0.9983 1.3557 -1.1013
O -0.1659 0.6790 -3.1032
H -1.2516 0.3508 2.4442
H 0.0925 1.2234 2.1793
H 0.6925 -1.0581 2.6666
H -0.3295 -1.5281 1.3064
H 2.2115 -0.2679 -0.9932
H 0.3364 -1.5066 -2.0075
H -0.7163 -1.1862 -0.6106
H -1.2233 2.2590 -1.4770
H -0.9842 1.2056 -0.0985

Frequencies (harmonic, cm-1): 55, 82, 156, 164, 270, 294, 360, 442, 485, 520, 583, 604, 706, 782, 847, 893, 926, 951, 988, 1052, 1084, 1124, 1158, 1206, 1223, 1284, 1321, 1377, 1416, 1430, 1478, 1558, 1642, 1660, 1704, 1771, 3029, 3067, 3087, 3110, 3151, 3438, 3481, 3567, 3682
Zero-point energy: 90.4 kcal/mol
Entropy at 298.15 K (vibrations below 60 cm^-1 counted as 60): 380.3 J/(mol K)
Rotational constants (GHz): 3.770, 1.341, 1.087